# Bonds broken and formed, computed (gas phase, 298.15 K, bond dissociation enthalpies in kcal/mol, from a machine-learned potential, ±0.5 kcal/mol)

Nc1ccsn1 + S (hydrogen sulfide) -> NS + c1cnsc1; broken N-C in Nc1ccsn1 105.8, S-H in S (hydrogen sulfide) 90.9; formed N-S in NS 66.6, C-H in c1cnsc1 111.0; ΔH 196.7 - 177.6 = 19.1 kcal/mol

CC(=O)CCCCC=O + [H][H] (hydrogen) -> CCCCC=O + CC=O (acetaldehyde); broken C-C in CC(=O)CCCCC=O 84.0, H-H in [H][H] (hydrogen) 104.1; formed C-H in CCCCC=O 101.5, C-H in CC=O (acetaldehyde) 89.1; ΔH 188.1 - 190.6 = -2.5 kcal/mol

BrC1NC1C1CO1 + ClCl (chlorine) -> ClC1(C2NC2Br)CO1 + Cl (hydrogen chloride); broken C-H in BrC1NC1C1CO1 102.9, Cl-Cl in ClCl (chlorine) 57.8; formed C-Cl in ClC1(C2NC2Br)CO1 88.2, H-Cl in Cl (hydrogen chloride) 103.0; ΔH 160.7 - 191.2 = -30.5 kcal/mol

C=CS(=O)(=O)CCSC + CCl (chloromethane) -> CCSC + C=CS(=O)(=O)CCl; broken C-C in C=CS(=O)(=O)CCSC 84.6, C-Cl in CCl (chloromethane) 83.6; formed C-C in CCSC 81.9, C-Cl in C=CS(=O)(=O)CCl 81.9; ΔH 168.2 - 163.8 = 4.4 kcal/mol